## Computed enthalpies of homolysis (isolated molecules, 298.15 K, ±0.019 eV)

### COCOCC1CO1

{"bond": "C-O", "radicals_formed": "COC[O] + [CH2]C1CO1", "enthalpy_of_homolysis_ev": 3.556}
{"bond": "C-O", "radicals_formed": "methyl radical, [CH3] + [O]COCC1CO1", "enthalpy_of_homolysis_ev": 3.572}
{"bond": "C-O", "radicals_formed": "methoxy radical, C[O] + [CH2]OCC1CO1", "enthalpy_of_homolysis_ev": 3.853}
{"bond": "C-O", "radicals_formed": "[CH2]OC + [O]CC1CO1", "enthalpy_of_homolysis_ev": 3.870}
{"bond": "C-C", "radicals_formed": "[CH2]OCOC + [CH]1CO1", "enthalpy_of_homolysis_ev": 4.028}
{"bond": "C-H", "radicals_formed": "COCO[CH]C1CO1 + hydrogen atom, [H]", "enthalpy_of_homolysis_ev": 4.057}
{"bond": "C-H", "radicals_formed": "[CH2]OCOCC1CO1 + hydrogen atom, [H]", "enthalpy_of_homolysis_ev": 4.216}
{"bond": "C-H", "radicals_formed": "CO[CH]OCC1CO1 + hydrogen atom, [H]", "enthalpy_of_homolysis_ev": 4.231}
{"bond": "C-H", "radicals_formed": "COCOC[C]1CO1 + hydrogen atom, [H]", "enthalpy_of_homolysis_ev": 4.448}
{"bond": "C-H", "radicals_formed": "COCOCC1[CH]O1 + hydrogen atom, [H]", "enthalpy_of_homolysis_ev": 4.490}

### COCOCCF

{"bond": "C-O", "radicals_formed": "methyl radical, [CH3] + [O]COCCF", "enthalpy_of_homolysis_ev": 3.617}
{"bond": "C-O", "radicals_formed": "COC[O] + [CH2]CF", "enthalpy_of_homolysis_ev": 3.695}
{"bond": "C-C", "radicals_formed": "[CH2]OCOC + [CH2]F", "enthalpy_of_homolysis_ev": 3.856}
{"bond": "C-O", "radicals_formed": "methoxy radical, C[O] + [CH2]OCCF", "enthalpy_of_homolysis_ev": 3.871}
{"bond": "C-O", "radicals_formed": "[CH2]OC + [O]CCF", "enthalpy_of_homolysis_ev": 3.884}
{"bond": "C-H", "radicals_formed": "COCO[CH]CF + hydrogen atom, [H]", "enthalpy_of_homolysis_ev": 4.099}
{"bond": "C-H", "radicals_formed": "[CH2]OCOCCF + hydrogen atom, [H]", "enthalpy_of_homolysis_ev": 4.213}
{"bond": "C-H", "radicals_formed": "CO[CH]OCCF + hydrogen atom, [H]", "enthalpy_of_homolysis_ev": 4.223}
{"bond": "C-H", "radicals_formed": "COCOC[CH]F + hydrogen atom, [H]", "enthalpy_of_homolysis_ev": 4.349}
{"bond": "C-F", "radicals_formed": "[CH2]COCOC + fluorine atom, [F]", "enthalpy_of_homolysis_ev": 4.885}

### COCOCN

{"bond": "C-O", "radicals_formed": "methyl radical, [CH3] + NCOC[O]", "enthalpy_of_homolysis_ev": 3.610}
{"bond": "C-O", "radicals_formed": "COC[O] + [CH2]N", "enthalpy_of_homolysis_ev": 3.613}
{"bond": "C-O", "radicals_formed": "[CH2]OC + NC[O]", "enthalpy_of_homolysis_ev": 3.830}
{"bond": "C-O", "radicals_formed": "methoxy radical, C[O] + [CH2]OCN", "enthalpy_of_homolysis_ev": 3.833}
{"bond": "C-N", "radicals_formed": "[CH2]OCOC + amino radical, [NH2]", "enthalpy_of_homolysis_ev": 3.847}
{"bond": "C-H", "radicals_formed": "COCO[CH]N + hydrogen atom, [H]", "enthalpy_of_homolysis_ev": 4.175}
{"bond": "C-H", "radicals_formed": "[CH2]OCOCN + hydrogen atom, [H]", "enthalpy_of_homolysis_ev": 4.207}
{"bond": "C-H", "radicals_formed": "CO[CH]OCN + hydrogen atom, [H]", "enthalpy_of_homolysis_ev": 4.226}
{"bond": "N-H", "radicals_formed": "COCOC[NH] + hydrogen atom, [H]", "enthalpy_of_homolysis_ev": 4.439}

### COCOCO

{"bond": "C-O", "radicals_formed": "methyl radical, [CH3] + [O]COCO", "enthalpy_of_homolysis_ev": 3.612}
{"bond": "C-O", "radicals_formed": "[CH2]OC + [O]CO", "enthalpy_of_homolysis_ev": 3.811}
{"bond": "C-O", "radicals_formed": "COC[O] + [CH2]O", "enthalpy_of_homolysis_ev": 3.853}
{"bond": "C-O", "radicals_formed": "methoxy radical, C[O] + [CH2]OCO", "enthalpy_of_homolysis_ev": 3.888}
{"bond": "C-H", "radicals_formed": "CO[CH]OCO + hydrogen atom, [H]", "enthalpy_of_homolysis_ev": 4.208}
{"bond": "C-H", "radicals_formed": "[CH2]OCOCO + hydrogen atom, [H]", "enthalpy_of_homolysis_ev": 4.250}
{"bond": "C-H", "radicals_formed": "COCO[CH]O + hydrogen atom, [H]", "enthalpy_of_homolysis_ev": 4.255}
{"bond": "C-O", "radicals_formed": "[CH2]OCOC + hydroxyl radical, [OH]", "enthalpy_of_homolysis_ev": 4.272}
{"bond": "O-H", "radicals_formed": "COCOC[O] + hydrogen atom, [H]", "enthalpy_of_homolysis_ev": 4.566}

### COCOCOC

{"bond": "C-O", "radicals_formed": "methyl radical, [CH3] + COCOC[O]", "enthalpy_of_homolysis_ev": 3.595}
{"bond": "C-O", "radicals_formed": "[CH2]OC + COC[O]", "enthalpy_of_homolysis_ev": 3.804}
{"bond": "C-O", "radicals_formed": "methoxy radical, C[O] + [CH2]OCOC", "enthalpy_of_homolysis_ev": 3.860}
{"bond": "C-H", "radicals_formed": "[CH2]OCOCOC + hydrogen atom, [H]", "enthalpy_of_homolysis_ev": 4.211}
{"bond": "C-H", "radicals_formed": "CO[CH]OCOC + hydrogen atom, [H]", "enthalpy_of_homolysis_ev": 4.296}

### COCOCOCc1ccc(Cl)cc1

{"bond": "C-O", "radicals_formed": "COCOC[O] + [CH2]c1ccc(Cl)cc1", "enthalpy_of_homolysis_ev": 3.124}
{"bond": "C-O", "radicals_formed": "methyl radical, [CH3] + [O]COCOCc1ccc(Cl)cc1", "enthalpy_of_homolysis_ev": 3.600}
{"bond": "C-H", "radicals_formed": "COCOCO[CH]c1ccc(Cl)cc1 + hydrogen atom, [H]", "enthalpy_of_homolysis_ev": 3.727}
{"bond": "C-O", "radicals_formed": "[CH2]OC + [O]COCc1ccc(Cl)cc1", "enthalpy_of_homolysis_ev": 3.807}
{"bond": "C-O", "radicals_formed": "COC[O] + [CH2]OCc1ccc(Cl)cc1", "enthalpy_of_homolysis_ev": 3.836}
{"bond": "C-O", "radicals_formed": "methoxy radical, C[O] + [CH2]OCOCc1ccc(Cl)cc1", "enthalpy_of_homolysis_ev": 3.865}
{"bond": "C-O", "radicals_formed": "[CH2]OCOC + [O]Cc1ccc(Cl)cc1", "enthalpy_of_homolysis_ev": 3.878}
{"bond": "C-Cl", "radicals_formed": "COCOCOCc1cc[c]cc1 + chlorine atom, [Cl]", "enthalpy_of_homolysis_ev": 4.207}
{"bond": "C-H", "radicals_formed": "[CH2]OCOCOCc1ccc(Cl)cc1 + hydrogen atom, [H]", "enthalpy_of_homolysis_ev": 4.222}
{"bond": "C-H", "radicals_formed": "CO[CH]OCOCc1ccc(Cl)cc1 + hydrogen atom, [H]", "enthalpy_of_homolysis_ev": 4.241}
{"bond": "C-H", "radicals_formed": "COCO[CH]OCc1ccc(Cl)cc1 + hydrogen atom, [H]", "enthalpy_of_homolysis_ev": 4.265}
{"bond": "C-C", "radicals_formed": "[CH2]OCOCOC + Clc1cc[c]cc1", "enthalpy_of_homolysis_ev": 4.369}
{"bond": "C-H", "radicals_formed": "COCOCOCc1[c]cc(Cl)cc1 + hydrogen atom, [H]", "enthalpy_of_homolysis_ev": 4.919}
{"bond": "C-H", "radicals_formed": "COCOCOCc1c[c]c(Cl)cc1 + hydrogen atom, [H]", "enthalpy_of_homolysis_ev": 4.958}